**Geometry and vibrations (computed, isolated molecules, Å, at the energy minimum)**

CC(C)Cc1cccc(N=[N+]=[N-])c1, C10H13N3

26
C10H13N3
H 0.880 0.693 1.808
C 0.779 -0.159 1.132
C -0.144 1.367 -0.630
H -1.280 -1.869 3.330
C -0.596 -2.232 0.698
C -0.230 1.810 -1.946
H 0.479 -1.933 3.230
H 1.667 -0.782 1.270
C -0.458 -0.969 1.538
H 0.263 -2.887 0.859
C 1.421 0.204 -2.602
H -1.339 -0.342 1.365
H -0.326 -0.415 3.634
C 0.729 0.334 -0.288
C 1.510 -0.243 -1.286
H 2.192 -1.044 -1.032
H -0.752 1.827 0.141
H -1.494 -2.784 0.975
H 2.035 -0.249 -3.367
C -0.395 -1.313 3.020
N -1.775 3.379 -1.476
H 0.471 1.591 -3.955
H -0.650 -2.004 -0.366
N -2.445 3.929 -0.745
C 0.553 1.230 -2.941
N -1.093 2.860 -2.364

Frequencies (harmonic, cm-1): 28, 58, 69, 86, 131, 223, 232, 245, 257, 300, 314, 389, 416, 424, 456, 474, 549, 559, 626, 678, 708, 773, 799, 835, 886, 894, 914, 932, 946, 978, 984, 992, 1017, 1093, 1124, 1147, 1152, 1181, 1204, 1235, 1249, 1310, 1325, 1338, 1356, 1372, 1381, 1407, 1422, 1474, 1487, 1495, 1501, 1510, 1516, 1528, 1638, 1649, 2180, 3017, 3025, 3026, 3030, 3073, 3098, 3103, 3111, 3117, 3162, 3180, 3197, 3214
Zero-point energy: 567.0 kJ/mol
Entropy at 298.15 K (vibrations below 60 cm^-1 counted as 60): 466.8 J/(mol K)
Rotational constants (GHz): 1.134, 0.504, 0.381

CC(C)Cc1cccc([Si](C)(C)C)c1, C13H22Si

36
C13H22Si
H 1.920 1.426 1.378
C -0.153 2.086 -1.231
H 1.826 -2.911 -2.375
C 1.143 3.618 2.857
C 0.511 1.379 -0.226
H -1.988 -2.800 0.641
H -0.350 -2.795 1.287
H -1.507 -0.480 -2.971
C 1.252 2.116 0.855
C -0.281 -0.717 -1.215
H 0.959 -0.557 0.542
H 1.723 4.379 2.335
C 0.326 2.778 1.884
H 1.839 2.986 3.412
H 2.078 -2.879 -0.632
H 1.880 2.887 0.403
H 0.144 1.070 3.192
C -0.506 1.745 2.630
C 0.437 -0.012 -0.239
C 1.414 -3.239 -1.420
H -1.051 -2.905 -3.536
C -0.974 -3.162 0.471
C -0.940 0.025 -2.200
H -1.178 2.228 3.340
H -1.106 1.143 1.948
C -1.423 -3.212 -2.557
C -0.874 1.416 -2.210
H 1.433 -4.330 -1.400
H 0.499 4.118 3.581
H -0.354 3.440 1.339
Si -0.322 -2.589 -1.184
H -0.101 3.168 -1.244
H -1.462 -4.303 -2.546
H -2.444 -2.842 -2.453
H -0.989 -4.252 0.529
H -1.383 1.976 -2.983

Frequencies (harmonic, cm-1): 14, 28, 53, 80, 97, 114, 155, 171, 183, 186, 190, 198, 225, 246, 251, 256, 259, 312, 366, 382, 389, 417, 444, 534, 619, 630, 675, 697, 702, 703, 721, 767, 768, 798, 839, 852, 862, 865, 882, 908, 919, 932, 936, 974, 978, 996, 1014, 1094, 1116, 1146, 1153, 1194, 1203, 1244, 1248, 1286, 1287, 1294, 1303, 1317, 1349, 1372, 1376, 1406, 1421, 1441, 1457, 1459, 1461, 1470, 1471, 1478, 1486, 1494, 1500, 1510, 1515, 1516, 1619, 1641, 3015, 3021, 3024, 3026, 3026, 3027, 3028, 3067, 3095, 3101, 3106, 3108, 3109, 3110, 3112, 3113, 3114, 3116, 3133, 3163, 3171, 3193
Zero-point energy: 824.8 kJ/mol
Entropy at 298.15 K (vibrations below 60 cm^-1 counted as 60): 558.6 J/(mol K)
Rotational constants (GHz): 1.059, 0.306, 0.271

CC(C)c1cccc(CCCO)c1, C12H18O

31
C12H18O
H 1.770 1.697 2.869
C 1.179 0.800 3.050
H -2.740 -2.038 -1.941
H 1.348 0.476 4.077
C 0.745 -1.576 2.357
H -3.906 -0.666 -0.497
C 1.374 0.141 0.637
C -2.113 -0.018 -2.348
H -2.086 1.534 -0.861
C 2.465 0.227 -0.225
H -1.299 -1.537 -1.059
H 0.903 1.298 -3.038
C 2.296 0.641 -1.543
H 2.610 -0.543 2.204
H -3.094 0.271 -2.737
H -1.407 2.011 -2.411
C -1.457 1.197 -1.685
H -0.324 -1.390 2.244
H 3.153 0.709 -2.200
H 0.126 1.065 2.950
H -0.756 0.413 0.794
H 1.019 -2.379 1.673
C 1.550 -0.310 2.068
H 3.452 -0.031 0.138
O -3.009 -0.882 -0.237
H 0.921 -1.917 3.377
C 1.033 0.973 -2.014
C -2.273 -1.203 -1.412
C -0.076 0.895 -1.170
C 0.111 0.481 0.147
H -1.514 -0.339 -3.205

Frequencies (harmonic, cm-1): 28, 43, 50, 97, 137, 144, 206, 233, 244, 261, 272, 304, 324, 354, 369, 466, 470, 494, 553, 567, 649, 715, 723, 779, 810, 858, 889, 919, 926, 933, 938, 956, 974, 990, 1016, 1036, 1064, 1097, 1103, 1112, 1141, 1157, 1172, 1185, 1200, 1213, 1266, 1304, 1320, 1345, 1351, 1353, 1382, 1386, 1393, 1402, 1420, 1427, 1477, 1482, 1493, 1495, 1497, 1509, 1513, 1517, 1528, 1636, 1655, 3016, 3031, 3031, 3031, 3033, 3049, 3064, 3100, 3105, 3109, 3110, 3113, 3116, 3164, 3165, 3171, 3194, 3840
Zero-point energy: 722.3 kJ/mol
Entropy at 298.15 K (vibrations below 60 cm^-1 counted as 60): 485.9 J/(mol K)
Rotational constants (GHz): 1.016, 0.572, 0.422